Calculated conformers of FC(F)(F)[C@@H]1CCC=C[C@@H]1[C@@H]1CO1 (gas phase, atoms numbered as in the SMILES, hydrogens last, machine-learned potential, ±0.1 kcal/mol)

| conformer | shape | ΔE (kcal/mol) |
| --- | --- | --- |
| 1 | F1-C2-C5-C6 -65°; C9-C10-C11-C12 137° | 0.00 |
| 2 | F1-C2-C5-C6 52°; C9-C10-C11-C12 15° | 0.81 |
| 3 | F1-C2-C5-C6 -163°; C9-C10-C11-C12 144° | 2.24 |
| 4 | F1-C2-C5-C6 -47°; C9-C10-C11-C12 36° | 4.93 |
| 5 | F1-C2-C5-C6 -69°; C9-C10-C11-C12 -107° | 5.40 |